# Isomers, computed (isolated molecules, 298.15 K)

## C14H16N2S (±3 kJ/mol)

isomer: enthalpy above the lowest of these (kJ/mol)
CN(/C=C/c1ccc(N)cc1)Cc1cccs1: 138.5
CSc1cc(CN)cc(Cc2ccccc2)n1: 52.8
CCc1cc(Cc2ccccc2)nc(SC)n1: 26.7
Nc1ccc(CSCc2ccc(N)cc2)cc1: 24.5
CCc1cc(SC)nc(Cc2ccccc2)n1: 22.2
CS[C@@H]1c2c(ccc3ncccc23)CC[C@@H]1N: 15.0
CSc1cc(-c2ccccc2)nc(C(C)C)n1: 12.0
CC(C)(C)c1cc(S)nc(-c2ccccc2)n1: 0.0

## C13H15N (±1 kJ/mol)

CC[C@@H]1CC[C@@H]1c1ccc(C#N)cc1: 7.0
CC[C@@H]1CC[C@H]1c1ccc(C#N)cc1: 0.0

## C13H13F (±3 kJ/mol)

Fc1ccc(C=C=CCC2CC2)cc1: 152.4
C=C(C)[C@@H]1C=C(c2ccc(F)cc2)C1: 88.9
C=C[C@@H]1CCC=C1c1ccc(F)cc1: 9.9
F[C@H]1C=C[C@H](Cc2ccccc2)C=C1: 0.0

## C9H17NO2S (±1 kJ/mol)

C[C@@H]1CO[C@@H]2CS[C@@H](NO)C[C@H]2C1: 9.6
C[C@@H]1CO[C@@H]2CS[C@H](NO)C[C@@H]2C1: 6.2
C[C@@H]1CO[C@@H]2CS[C@@H](NO)C[C@@H]2C1: 3.8
C[C@@H]1CO[C@@H]2CS[C@H](NO)C[C@H]2C1: 0.0

## C8H15NO (±0.8 kJ/mol)

O[C@@H]1CC[C@@H]2CNC[C@H]2C1: 2.0
O[C@@H]1CC[C@H]2CNC[C@@H]2C1: 1.3
O[C@@H]1CC[C@H]2CNC[C@H]2C1: 0.6
O[C@@H]1CC[C@@H]2CNC[C@@H]2C1: 0.0

## C7H9NO2S (±2 kJ/mol)

C=CO[C@@H](C#N)/C=C/[S@@](C)=O: 282.1
C=C(/C=C/S(C)(=O)=O)CC#N: 161.2
CC[C@@]1(O)COc2ncsc21: 72.2
COc1cscc1NC(C)=O: 21.9
CS(=O)(=O)c1cccc(N)c1: 19.2
O=C1NC(=O)[C@@H](C2CC2)[C@@H]1S: 0.1
CN(C)c1ccc(C(=O)O)s1: 0.0